Reaction thermochemistry, calculated (isolated molecules, 298.15 K, ±0.6 to 1.2 kcal/mol)

| reaction | reaction enthalpy (kcal/mol) |
| --- | --- |
| C=C(OC)c1cn[nH]n1 + Cl = COC(C)(Cl)c1cn[nH]n1 | -12.7 |
| C=C(OC)c1ncn[nH]1 + ClCl = C=C(OC)c1nc(Cl)n[nH]1 + Cl | -26.9 |
| C=C(OCC1(OCC)CCOOC([Si](C)(C)C)C1)c1nnsn1 + BrBr = CCOC1(COC(Br)(CBr)c2nnsn2)CCOOC([Si](C)(C)C)C1 | -19.9 |
| C=C(S)c1cc(S)co1 + O = OCC(S)c1cc(S)co1 | -4.8 |
| C=C(SCN)C1CC1 + Cl = CC(Cl)(SCN)C1CC1 | -13.7 |